Geometry and vibrations of CC(C)[C@@H]1CCCS[C@@H](S[C@H]2S[C@H]2O)NC1, C11H21NOS3 (computed, gas phase, Å, at the energy minimum)

Frequencies (harmonic, cm-1): 32, 38, 57, 75, 89, 112, 148, 173, 194, 207, 215, 228, 247, 257, 274, 299, 332, 350, 364, 384, 422, 429, 449, 462, 468, 477, 580, 613, 632, 656, 672, 700, 750, 762, 785, 830, 862, 877, 900, 926, 935, 954, 957, 977, 1011, 1022, 1028, 1057, 1065, 1084, 1130, 1138, 1158, 1177, 1196, 1198, 1211, 1215, 1243, 1268, 1270, 1279, 1295, 1309, 1324, 1333, 1342, 1365, 1377, 1383, 1399, 1404, 1412, 1421, 1453, 1463, 1487, 1493, 1500, 1509, 1512, 1515, 1521, 1532, 2982, 3011, 3013, 3023, 3025, 3029, 3030, 3039, 3076, 3082, 3091, 3095, 3095, 3096, 3101, 3121, 3125, 3153, 3200, 3505, 3701
Zero-point energy: 830 kJ/mol
Entropy at 298.15 K (vibrations below 60 cm^-1 counted as 60): 566.5 J/(mol K)
Rotational constants (GHz): 0.514, 0.266, 0.202

37
CC(C)[C@@H]1CCCS[C@@H](S[C@H]2S[C@H]2O)NC1 C11H21NOS3
C -2.436 -2.233 0.330
C -1.738 -0.876 0.264
C -2.774 0.234 0.403
C -0.902 -0.727 -1.019
C 0.120 -1.875 -1.141
C 1.233 -1.733 -2.193
C 2.594 -1.292 -1.658
S 2.812 0.449 -1.202
C 1.668 0.575 0.225
S 2.611 1.502 1.472
C 1.300 1.854 2.628
S 1.749 3.045 3.925
C 0.592 3.149 2.505
O 0.854 4.006 1.467
N 0.392 1.189 -0.014
C -0.333 0.683 -1.178
H -3.074 -2.376 -0.545
H -1.733 -3.063 0.375
H -3.070 -2.289 1.214
H -1.049 -0.799 1.111
H -3.402 0.059 1.277
H -3.428 0.263 -0.472
H -2.309 1.211 0.518
H -1.590 -0.839 -1.867
H -0.445 -2.775 -1.378
H 0.573 -2.073 -0.165
H 0.923 -1.075 -3.006
H 1.397 -2.715 -2.644
H 3.357 -1.444 -2.422
H 2.876 -1.903 -0.799
H 1.527 -0.442 0.588
H 0.738 0.990 2.959
H -0.451 3.187 2.780
H 1.768 3.846 1.189
H 0.518 2.191 -0.107
H 0.294 0.724 -2.075
H -1.161 1.370 -1.343